A relaxed molecule: calculated positions (bohr); atoms in no particular order

26
C10H12O2S2
O 1.389 5.233 1.210
H -3.331 -6.412 -2.685
H 0.088 3.134 5.255
C -0.545 -0.273 1.359
C 1.348 -0.375 3.397
C -3.173 -2.422 -1.890
H 5.340 0.798 4.177
H 3.017 1.375 -1.987
H -0.555 -4.177 0.662
H 1.901 -2.268 3.941
C -6.325 -1.479 -5.219
H -7.611 -0.541 -6.486
C 4.570 2.595 -1.422
C -4.006 -4.539 -3.138
H 1.813 0.990 7.362
H -1.291 1.570 0.866
H 4.828 4.122 -2.774
C 1.393 1.576 5.456
C 3.519 1.503 3.581
S 3.816 4.053 1.479
H -6.690 -5.411 -6.227
S -4.622 0.249 -3.074
C -5.814 -4.001 -5.045
O 5.954 5.515 2.267
C -1.328 -2.350 0.137
H 6.317 1.536 -1.202

Bonds of each atom but hydrogen, with their lengths:
O1: S20 2.712
C4: C5 2.783, H16 2.048, C25 2.534
C5: C4 2.783, H10 2.046, C18 2.837, C19 2.876
C6: C14 2.595, S22 3.261, C25 2.742
C11: H12 2.034, S22 3.238, C23 2.579
C13: H8 2.054, H17 2.056, S20 3.333, H26 2.055
C14: H2 2.042, C6 2.595, C23 2.682
C18: H3 2.042, C5 2.837, H15 2.038, C19 2.836
C19: C5 2.876, H7 2.042, C18 2.836, S20 3.318
S20: O1 2.712, C13 3.333, C19 3.318, O24 2.707
S22: C6 3.261, C11 3.238
C23: C11 2.579, C14 2.682, H21 2.038
O24: S20 2.707
C25: C4 2.534, C6 2.742, H9 2.052

Double bonds: O1=S20, C4=C25, S20=O24
Aromatic bonds: C6:C14, C6:S22, C11:S22, C11:C23, C14:C23

SMILES: CS(=O)(=O)[C@H]1C[C@H]1/C=C/c1cccs1

Atoms in the order of the SMILES: C13, S20, O1, O24, C19, C18, C5, C4, C25, C6, C14, C23, C11, S22